Bond lengths and angles, calculated (gas phase, atoms numbered as in the SMILES, hydrogens last)

**CC(=O)c1cnc[nH]1**

bond: length (Å)
C1-C2: 1.503
C2=O3: 1.219
C2-C4: 1.460
C4:C5: 1.377
C5:N6: 1.367
N6:C7: 1.319
C7:N8: 1.349
N8:C4: 1.373

angle: value (degrees)
C1-C2-O3: 122.6
C1-C2-C4: 117.5
O3-C2-C4: 119.8
C2-C4-C5: 134.6
C2-C4-N8: 120.5
C5-C4-N8: 104.9
C4-C5-N6: 110.7
C5-N6-C7: 104.9
N6-C7-N8: 112.1
C7-N8-C4: 107.3

**NC[C@@H](Cc1ccncc1)B(O)O**

bond: length (Å)
N1-C2: 1.471
C2-C3: 1.533
C3-C4: 1.539
C4-C5: 1.504
C5:C6: 1.394
C6:C7: 1.388
C7:N8: 1.336
N8:C9: 1.335
C9:C10: 1.390
C3-B11: 1.593
B11-O12: 1.356
B11-O13: 1.365
C10:C5: 1.390

angle: value (degrees)
N1-C2-C3: 110.4
C2-C3-C4: 110.5
C2-C3-B11: 110.8
C4-C3-B11: 114.0
C3-C4-C5: 113.3
C4-C5-C6: 120.5
C4-C5-C10: 122.6
C6-C5-C10: 116.9
C5-C6-C7: 119.6
C6-C7-N8: 123.8
C7-N8-C9: 116.4
N8-C9-C10: 124.1
C9-C10-C5: 119.3
C3-B11-O12: 121.7

**O=C(CCO)/N=C/Br**

bond: length (Å)
O1=C2: 1.209
C2-C3: 1.503
C3-C4: 1.517
C4-O5: 1.414
C2-N6: 1.421
N6=C7: 1.256
C7-Br8: 1.879

angle: value (degrees)
O1-C2-C3: 124.4
O1-C2-N6: 121.9
C3-C2-N6: 113.6
C2-C3-C4: 111.9
C3-C4-O5: 111.9
C2-N6-C7: 116.2
N6-C7-Br8: 121.3

**CS[C@@H]1c2nnc(O)cc2C[C@@H]1S(=O)(=O)[C@]12CCC[C@@H]1CC2**

bond: length (Å)
C1-S2: 1.802
S2-C3: 1.829
C3-C4: 1.507
C4:N5: 1.313
N5:N6: 1.347
N6:C7: 1.318
C7-O8: 1.345
C7:C9: 1.408
C9:C10: 1.364
C10-C11: 1.499
C11-C12: 1.545
C12-S13: 1.795
S13=O14: 1.435
S13=O15: 1.439
S13-C16: 1.805
C16-C17: 1.531
C17-C18: 1.577
C18-C19: 1.568
C19-C20: 1.514
C20-C21: 1.547
C21-C22: 1.564
C12-C3: 1.544
C20-C16: 1.525
C10:C4: 1.410
C22-C16: 1.570

angle: value (degrees)
C1-S2-C3: 98.2
S2-C3-C4: 109.1
S2-C3-C12: 113.0
C4-C3-C12: 99.4
C3-C4-N5: 124.6
C3-C4-C10: 110.5
N5-C4-C10: 124.9
C4-N5-N6: 117.6
N5-N6-C7: 119.8
N6-C7-O8: 116.7
N6-C7-C9: 125.3
O8-C7-C9: 118.0
C7-C9-C10: 114.7
C9-C10-C11: 132.1

**CS[C@@H]1c2nnc(O)cc2C[C@@H]1S(=O)(=O)[C@]12CCC[C@H]1CC2**

bond: length (Å)
C1-S2: 1.801
S2-C3: 1.828
C3-C4: 1.504
C4:N5: 1.313
N5:N6: 1.348
N6:C7: 1.317
C7-O8: 1.346
C7:C9: 1.408
C9:C10: 1.363
C10-C11: 1.501
C11-C12: 1.541
C12-S13: 1.791
S13=O14: 1.436
S13=O15: 1.437
S13-C16: 1.773
C16-C17: 1.527
C17-C18: 1.533
C18-C19: 1.530
C19-C20: 1.524
C20-C21: 1.547
C21-C22: 1.546
C12-C3: 1.544
C20-C16: 1.573
C10:C4: 1.411
C22-C16: 1.548

angle: value (degrees)
C1-S2-C3: 97.7
S2-C3-C4: 109.0
S2-C3-C12: 111.7
C4-C3-C12: 100.0
C3-C4-N5: 124.9
C3-C4-C10: 110.3
N5-C4-C10: 124.8
C4-N5-N6: 117.6
N5-N6-C7: 119.8
N6-C7-O8: 116.8
N6-C7-C9: 125.3
O8-C7-C9: 117.9
C7-C9-C10: 114.7
C9-C10-C11: 132.1

**CS[C@@H]1CCC[C@@H]2CC[C@@H](F)CC[C@@H]21**

bond: length (Å)
C1-S2: 1.800
S2-C3: 1.813
C3-C4: 1.524
C4-C5: 1.524
C5-C6: 1.522
C6-C7: 1.529
C7-C8: 1.536
C8-C9: 1.530
C9-C10: 1.518
C10-F11: 1.400
C10-C12: 1.513
C12-C13: 1.528
C13-C14: 1.533
C14-C3: 1.538
C14-C7: 1.539

angle: value (degrees)
C1-S2-C3: 100.4
S2-C3-C4: 108.3
S2-C3-C14: 114.7
C4-C3-C14: 112.2
C3-C4-C5: 109.5
C4-C5-C6: 110.5
C5-C6-C7: 112.9
C6-C7-C8: 109.0
C6-C7-C14: 111.9
C8-C7-C14: 113.7
C7-C8-C9: 117.0
C8-C9-C10: 112.1
C9-C10-F11: 108.0
C9-C10-C12: 116.9